**Reaction energies (computed, gas phase, 298.15 K, ±3 kJ/mol)**

| reaction | type | heat of reaction (kJ/mol) | Gibbs energy of reaction (kJ/mol) | log10 K |
| --- | --- | --- | --- | --- |
| COc1ccc(N)cc1 + O[N+](=O)[O-] → COc1ccc(N)cc1[N+](=O)[O-] + O | nitration of the aromatic ring with nitric acid | -106.4 | -101.1 | 17.7 |
| COc1ccc(N)cc1 + ClCl → Nc1ccc(OCCl)cc1 + Cl | chlorination of a saturated carbon | -128.9 | -125.8 | 22.0 |
| COc1ccc(N)cc1 + ClCl → COc1ccc(N)cc1Cl + Cl | chlorination of the aromatic ring | -116.9 | -114.7 | 20.1 |
| COc1ccc(N)cc1 + ClCl → COc1ccc(N)c(Cl)c1 + Cl | chlorination of the aromatic ring | -128.5 | -125.6 | 22.0 |
| COc1ccc(N)cc1 + O[N+](=O)[O-] → COc1ccc(N)c([N+](=O)[O-])c1 + O | nitration of the aromatic ring with nitric acid | -138.6 | -130.8 | 22.9 |
| COc1ccc(O)cc1 + O[N+](=O)[O-] → COc1ccc(O)c([N+](=O)[O-])c1 + O | nitration of the aromatic ring with nitric acid | -144.9 | -136.2 | 23.9 |
| COc1ccc(O)cc1 + ClCl → COc1ccc(O)c(Cl)c1 + Cl | chlorination of the aromatic ring | -129.2 | -126.2 | 22.1 |
| COc1ccc(O)cc1 + ClCl → Oc1ccc(OCCl)cc1 + Cl | chlorination of a saturated carbon | -127.7 | -124.8 | 21.9 |
| COc1ccc(O)cc1 + O[N+](=O)[O-] → COc1ccc(O)cc1[N+](=O)[O-] + O | nitration of the aromatic ring with nitric acid | -103.5 | -98.3 | 17.2 |
| COc1ccc(O)cc1 + ClCl → COc1ccc(O)cc1Cl + Cl | chlorination of the aromatic ring | -115.2 | -113.3 | 19.8 |
| COc1ccc(O[N+](=O)[O-])cc1 + ClCl → COc1ccc(O[N+](=O)[O-])c(Cl)c1 + Cl | chlorination of the aromatic ring | -117.3 | -114.2 | 20.0 |
| COc1ccc(O[N+](=O)[O-])cc1 + O[N+](=O)[O-] → COc1ccc(O[N+](=O)[O-])c([N+](=O)[O-])c1 + O | nitration of the aromatic ring with nitric acid | -105.7 | -97.3 | 17.0 |
| COc1ccc(O[N+](=O)[O-])cc1 + ClCl → COc1ccc(O[N+](=O)[O-])cc1Cl + Cl | chlorination of the aromatic ring | -111.8 | -109.2 | 19.1 |
| COc1ccc(O[N+](=O)[O-])cc1 + ClCl → O=[N+]([O-])Oc1ccc(OCCl)cc1 + Cl | chlorination of a saturated carbon | -124.1 | -120.6 | 21.1 |
| COc1ccc(O[N+](=O)[O-])cc1 + O[N+](=O)[O-] → COc1ccc(O[N+](=O)[O-])cc1[N+](=O)[O-] + O | nitration of the aromatic ring with nitric acid | -95.4 | -89.8 | 15.7 |
| COc1ccc(O[N+](=O)[O-])cc1 + O → COc1ccc(O)cc1 + O[N+](=O)[O-] | hydrolysis of the nitrate | 6.3 | 2.0 | -0.4 |
| COc1ccc(P(=O)(OC)OC)cc1 + ClCl → COc1ccc(P(=O)(OC)OCCl)cc1 + Cl | chlorination of a saturated carbon | -124.7 | -119.3 | 20.9 |
| COc1ccc(P(=O)(OC)OC)cc1 + ClCl → COc1ccc(P(=O)(OC)OC)c(Cl)c1 + Cl | chlorination of the aromatic ring | -113.7 | -110.9 | 19.4 |
| COc1ccc(P(=O)(OC)OC)cc1 + O → CO + COc1ccc(P(=O)(O)OC)cc1 | hydrolysis of the phosphate | 13.5 | 9.0 | -1.6 |
| COc1ccc(P(=O)(OC)OC)cc1 + ClCl → COc1ccc(P(=O)(OC)OC)cc1Cl + Cl | chlorination of the aromatic ring | -114.2 | -111.4 | 19.5 |
| COc1ccc(P(=O)(OC)OC)cc1 + O[N+](=O)[O-] → COc1ccc(P(=O)(OC)OC)cc1[N+](=O)[O-] + O | nitration of the aromatic ring with nitric acid | -100.6 | -94.8 | 16.6 |
| COc1ccc(P(=O)(OC)OC)cc1 + O[N+](=O)[O-] → COc1ccc(P(=O)(OC)OC)c([N+](=O)[O-])c1 + O | nitration of the aromatic ring with nitric acid | -101.8 | -95.1 | 16.7 |
| COc1ccc(P(=O)(OC)OC)cc1 + ClCl → COP(=O)(OC)c1ccc(OCCl)cc1 + Cl | chlorination of a saturated carbon | -123.8 | -120.6 | 21.1 |